# Calculated interaction energies (isolated molecules, molecules kept rigid in the shapes that they have in contact, zero with the same shapes far apart, machine-learned potential, ±0.004 eV)

## O/N=C/CCF and acetaldehyde (CC=O), H···O

distance (Å),energy (eV)
1.44,-0.066
1.64,-0.304
1.84,-0.353
2.04,-0.328
2.24,-0.279
2.54,-0.205
2.84,-0.148
3.34,-0.087
3.84,-0.054
4.84,-0.024
5.84,-0.013
7.84,-0.005

## SCCCCl and acetone (CC(C)=O), Cl···C

distance (Å),energy (eV)
3.16,-0.210
3.36,-0.272
3.56,-0.287
3.76,-0.278
3.96,-0.258
4.26,-0.220
4.56,-0.181
5.06,-0.125
5.56,-0.084
6.56,-0.037
7.56,-0.017
9.56,-0.004

## dimethylamine (CNC) and chlorine (ClCl), N···Cl

distance (Å),energy (eV)
1.93,-0.089
2.13,-0.400
2.33,-0.468
2.53,-0.432
2.73,-0.361
3.03,-0.255
3.33,-0.175
3.83,-0.093
4.33,-0.051
5.33,-0.017
6.33,-0.005
8.33,-0.001

## C#C/C=C/Cl and hydrogen sulfide (S), C···S

distance (Å),energy (eV)
3.41,-0.063
3.61,-0.106
3.81,-0.116
4.01,-0.110
4.21,-0.097
4.51,-0.075
4.81,-0.056
5.31,-0.033
5.81,-0.019
6.81,-0.006
7.81,-0.002
9.81,0.000